**Isomers of C11H17N2P, computed (isolated molecules, 298.15 K, ±0.2 kcal/mol)**

| isomer | ΔH relative to the lowest isomer listed (kcal/mol) |
| --- | --- |
| C/N=C(\Cc1ccc(N)cc1)P(C)C | 0.0 |
| C/N=C(/Cc1ccc(N)cc1)P(C)C | 0.1 |